# Computed reaction thermochemistry (isolated molecules, 298.15 K, machine-learned potential, ±0.6 kcal/mol)

{"reaction": "NS(=O)(=O)C1CC1 + [H][H] (hydrogen) ⇌ CCCS(N)(=O)=O", "heat_of_reaction_kcal_per_mol": -36.6, "delta_g_kcal_per_mol": -29.0, "log10_k": 21.3}
{"reaction": "NS(=O)(=O)C1CC1 + ClCl (chlorine) ⇌ NS(=O)(=O)C1(Cl)CC1 + Cl (hydrogen chloride)", "heat_of_reaction_kcal_per_mol": -25.3, "delta_g_kcal_per_mol": -24.4, "log10_k": 17.9}
{"reaction": "NS(=O)(=O)C1CC1 + [H][H] (hydrogen) ⇌ CC(C)S(N)(=O)=O", "heat_of_reaction_kcal_per_mol": -39.0, "delta_g_kcal_per_mol": -30.9, "log10_k": 22.7}
{"reaction": "NS(=O)(=O)C1CC1 + ClCl (chlorine) ⇌ NS(=O)(=O)C1CC1Cl + Cl (hydrogen chloride)", "heat_of_reaction_kcal_per_mol": -26.2, "delta_g_kcal_per_mol": -25.8, "log10_k": 18.9}
{"reaction": "CCC=NC(C)=O + C (methane) ⇌ C=NC(C)=O + CCC (propane)", "heat_of_reaction_kcal_per_mol": 9.7, "delta_g_kcal_per_mol": 8.4, "log10_k": -6.1}
{"reaction": "CCC=NC(C)=O + ClCl (chlorine) ⇌ CC(=O)N=CC(C)Cl + Cl (hydrogen chloride)", "heat_of_reaction_kcal_per_mol": -28.7, "delta_g_kcal_per_mol": -28.2, "log10_k": 20.6}
{"reaction": "CCC=NC(C)=O + [H][H] (hydrogen) ⇌ CCCNC(C)=O", "heat_of_reaction_kcal_per_mol": -31.8, "delta_g_kcal_per_mol": -23.5, "log10_k": 17.2}
{"reaction": "CCC=NC(C)=O + ClCl (chlorine) ⇌ CCC=NC(=O)CCl + Cl (hydrogen chloride)", "heat_of_reaction_kcal_per_mol": -23.3, "delta_g_kcal_per_mol": -22.5, "log10_k": 16.5}
{"reaction": "C1CC1CSCC1CC1 + ClCl (chlorine) ⇌ ClC1CC1CSCC1CC1 + Cl (hydrogen chloride)", "heat_of_reaction_kcal_per_mol": -28.6, "delta_g_kcal_per_mol": -28.1, "log10_k": 20.6}
{"reaction": "C1CC1CSCC1CC1 + [H][H] (hydrogen) ⇌ CCCCSCC1CC1", "heat_of_reaction_kcal_per_mol": -36.5, "delta_g_kcal_per_mol": -28.7, "log10_k": 21.1}
{"reaction": "C1CC1CSCC1CC1 + OO (hydrogen peroxide) ⇌ O=S(CC1CC1)CC1CC1 + O (water)", "heat_of_reaction_kcal_per_mol": -52.6, "delta_g_kcal_per_mol": -51.6, "log10_k": 37.8}
{"reaction": "C1CC1CSCC1CC1 + C (methane) ⇌ CC1CC1 (methylcyclopropane) + CSCC1CC1", "heat_of_reaction_kcal_per_mol": 3.5, "delta_g_kcal_per_mol": 1.2, "log10_k": -0.9}
{"reaction": "CC(=O)C1COC(O)C1 + ClCl (chlorine) ⇌ CC(=O)C1COC(O)(Cl)C1 + Cl (hydrogen chloride)", "heat_of_reaction_kcal_per_mol": -33.4, "delta_g_kcal_per_mol": -33.5, "log10_k": 24.5}
{"reaction": "CC(=O)C1COC(O)C1 ⇌ CC(=O)C1C=COC1 + O (water)", "heat_of_reaction_kcal_per_mol": 16.1, "delta_g_kcal_per_mol": 3.8, "log10_k": -2.8}
{"reaction": "CC(=O)C1COC(O)C1 ⇌ CC(=O)C1COC(=O)C1 + [H][H] (hydrogen)", "heat_of_reaction_kcal_per_mol": 5.5, "delta_g_kcal_per_mol": -4.0, "log10_k": 2.9}
{"reaction": "CC(=O)C1COC(O)C1 + CN (methylamine) ⇌ CN=C(C)C1COC(O)C1 + O (water)", "heat_of_reaction_kcal_per_mol": 0.3, "delta_g_kcal_per_mol": 1.0, "log10_k": -0.8}